Calculated tautomeric equilibria (isolated molecules, 298.15 K, ±0.3 to 0.7 kcal/mol):

tautomer A: tautomer B; ΔH (A to B) (kcal/mol); ΔG (A to B) (kcal/mol)
- CC(=O)c1cccc(C(=O)OCC(F)(F)F)c1: C=C(O)c1cccc(C(=O)OCC(F)(F)F)c1; 12.0; 12.3
- CCCOC(=O)c1cccc(C(N)=O)c1: CCCOC(=O)c1cccc(C(=N)O)c1; 11.9; 12.2
- CN(C)N1CCCC1=O: CN(C)N1CCC=C1O; 23.0; 23.8
- COc1ccc(C=NC(C)=O)cc1: C=C(O)N=Cc1ccc(OC)cc1; 15.0; 15.7
- Cc1cc(C#N)nc(C(C)C)c1: CC1=CC(=C(C)C)NC(C#N)=C1; 22.5; 21.6
- COCC(=O)OCC1CC1: COC=C(O)OCC1CC1; 24.9; 24.8
- N#CCC(=O)OC(=O)CC=O: N#CCC(=O)OC(=O)C=CO; -3.0; -2.1
- N#CCC(=O)OC(=O)CC=O: N#CCC(=O)OC(O)=CC=O; 4.5; 5.4
- N#CCC(=O)OC(=O)CC=O: N#CC=C(O)OC(O)=CC=O; 17.7; 18.9
- N#CCC(=O)OC(=O)CC=O: N#CC=C(O)OC(=O)CC=O; 11.5; 11.8
- CCc1nc(S(C)(=O)=O)c[nH]1: CC=C1NC=C(S(C)(=O)=O)N1; 26.5; 25.8
- CCc1nc(S(C)(=O)=O)c[nH]1: CCc1ncc(S(C)(=O)=O)[nH]1; 0.7; 0.8
- CC(=O)Oc1ccc2ccc(C(N)=O)cc2n1: CC(=O)Oc1ccc2ccc(C(=N)O)cc2n1; 11.8; 12.1
- CC(=O)Oc1ccc2ccc(C(N)=O)cc2n1: C=C(O)Oc1ccc2ccc(C(=N)O)cc2n1; 31.5; 32.9
- CC(=O)Oc1ccc2ccc(C(N)=O)cc2n1: C=C(O)Oc1ccc2ccc(C(N)=O)cc2n1; 20.8; 21.7
- COOC(=O)CBr: COOC(O)=CBr; 20.4; 20.5
- CC(=O)OCO: C=C(O)OCO; 27.7; 28.2
- CCCC(=O)NCC1CC1: CCCC(O)=NCC1CC1; 14.2; 14.4
- CCCC(=O)NCC1CC1: CCC=C(O)NCC1CC1; 25.3; 25.0